Effects of one substituent, computed (isolated molecules, 298.15 K, from a machine-learned potential, ±0.5 kcal/mol):

Bond dissociation enthalpy

| substituent | molecule | product | bond dissociation enthalpy (kcal/mol) |
| --- | --- | --- | --- |
| oxiranyl | COC(CCN)(OC)C1CO1 | C[O] + CO[C](CCN)C1CO1 | 87.7 |
| bromo | COC(Br)(CCN)OC | C[O] + CO[C](Br)CCN | 89.7 |
| 2-furyl | COC(CCN)(OC)c1ccco1 | C[O] + CO[C](CCN)c1ccco1 | 75.7 |
| amino | COC(N)(CCN)OC | C[O] + CO[C](N)CCN | 90.7 |
| propynyl | CC#CC(CCN)(OC)OC | CC#C[C](CCN)OC + C[O] | 75.3 |
| H | COC(CCN)OC | C[O] + CO[CH]CCN | 88.5 |

| substituent | molecule | product | bond dissociation enthalpy (kcal/mol) |
| --- | --- | --- | --- |
| ethynyl | C#CC(O)CC(=O)CBr | C#CC(O)CC(=O)[CH]Br + [H] | 90.9 |
| vinyl | C=CC(O)CC(=O)CBr | C=CC(O)CC(=O)[CH]Br + [H] | 90.7 |
| acetamido | CC(=O)NC(O)CC(=O)CBr | CC(=O)NC(O)CC(=O)[CH]Br + [H] | 91.9 |
| H | O=C(CBr)CCO | O=C([CH]Br)CCO + [H] | 93.5 |
| 4-cyanophenyl | N#Cc1ccc(C(O)CC(=O)CBr)cc1 | N#Cc1ccc(C(O)CC(=O)[CH]Br)cc1 + [H] | 90.6 |
| phenoxy | O=C(CBr)CC(O)Oc1ccccc1 | O=C([CH]Br)CC(O)Oc1ccccc1 + [H] | 91.5 |
| carboxy | O=C(CBr)CC(O)C(=O)O | O=C([CH]Br)CC(O)C(=O)O + [H] | 91.1 |
| cyano | N#CC(O)CC(=O)CBr | N#CC(O)CC(=O)[CH]Br + [H] | 90.7 |

Hydration of the carbonyl group with O

| substituent | molecule | product | reaction enthalpy (kcal/mol) |
| --- | --- | --- | --- |
| H | C=C(C)CC=O | C=C(C)CC(O)O | -8.5 |
| cyclobutyl | C=C(C)CC(=O)C1CCC1 | C=C(C)CC(O)(O)C1CCC1 | -7.1 |
| cyclopropyl | C=C(C)CC(=O)C1CC1 | C=C(C)CC(O)(O)C1CC1 | -4.4 |
| vinyl | C=CC(=O)CC(=C)C | C=CC(O)(O)CC(=C)C | -5.2 |
| ethynyl | C#CC(=O)CC(=C)C | C#CC(O)(O)CC(=C)C | -5.5 |
| fluoromethyl | C=C(C)CC(=O)CF | C=C(C)CC(O)(O)CF | -8.6 |
| 4-nitrophenyl | C=C(C)CC(=O)c1ccc([N+](=O)[O-])cc1 | C=C(C)CC(O)(O)c1ccc([N+](=O)[O-])cc1 | -6.4 |